Isomers (computed, gas phase, 298.15 K):

C10H9NO5 (±0.7 kcal/mol):

isomer	ΔH relative to the lowest isomer listed (kcal/mol)
O=C(/C=C/[C@@H](O)Oc1ccccc1)[N+](=O)[O-]	123.3
O=C(/C=C/[N+](=O)[O-])OCOc1ccccc1	116.8
COC(=O)C(=O)c1cccc(C)c1[N+](=O)[O-]	102.8
O=C(/C=C(\O)c1ccc([N+](=O)[O-])cc1)CO	99.7
O=C(O)/C=C\[C@@H](O)c1ccc([N+](=O)[O-])cc1	97.8
COC(=O)c1cccc(C(=O)C[N+](=O)[O-])c1	94.4
CC(=O)OCC(=O)c1ccc([N+](=O)[O-])cc1	92.5
CC(=O)COC(=O)c1cccc([N+](=O)[O-])c1	91.8
CC(=O)c1cccc(C(=O)OC[N+](=O)[O-])c1	89.8
O=C(C=C(O)O)Cc1ccc([N+](=O)[O-])cc1	88.4
O=C(O)/C=N/OC(=O)COc1ccccc1	75.1
O=C(NC(C(=O)O)C(=O)O)c1ccccc1	0.0

C4H2ClNOS (±0.4 kcal/mol):

isomer	ΔH relative to the lowest isomer listed (kcal/mol)
O=Cc1csc(Cl)n1	0.8
O=Cc1nc(Cl)cs1	0.0

C10H10ClNO2S2 (±0.3 kcal/mol):

isomer	ΔH relative to the lowest isomer listed (kcal/mol)
CSc1c(C=O)c(Cl)c(S)c(C)c1/C=N/O	0.6
CSc1c(C=O)c(Cl)c(S)c(C)c1/C=N\O	0.0